Calculated bonds broken and formed (gas phase, 298.15 K, bond dissociation enthalpies in kcal/mol, from a machine-learned potential, ±0.5 kcal/mol)

NC(S)Cc1cncs1 + chlorine (ClCl) → hydrogen chloride (Cl) + NC(S)(Cl)Cc1cncs1: ΔH -32.5 kcal/mol
  broken: H-C in NC(S)Cc1cncs1 89.0, Cl-Cl in chlorine (ClCl) 57.8
  formed: H-Cl in hydrogen chloride (Cl) 103.0, C-Cl in NC(S)(Cl)Cc1cncs1 76.3